**Geometry and vibrations of NC(=O)c1cccc2ncnc(NNB(O)O)c12, C9H10BN5O3 (calculated, isolated molecules, Å, at the energy minimum)**

28
NC(=O)c1cccc2ncnc(NNB(O)O)c12
H -3.9137 -0.0003 1.1437
O -2.1341 -0.7924 -0.3701
C -0.6117 -0.3495 1.4247
N 1.8782 0.7987 -1.1386
O -0.8957 -0.8611 -3.0867
C 0.5858 0.0279 0.7451
H 2.8230 -0.8861 3.1540
C 2.9717 0.4397 -0.4415
N -2.9906 0.0326 1.5377
B -0.4205 0.3573 -3.4666
N -0.3616 1.2171 -1.1895
C 0.7053 0.6594 -0.5505
H -1.1906 -0.9331 -2.1715
H -2.8396 0.4914 2.4151
C 1.8524 -0.7320 2.7057
C 0.6906 -1.0373 3.3584
N 3.0298 0.0014 0.7898
H 0.7115 -1.4443 4.3589
O -0.0813 0.5899 -4.7690
H -1.4496 -1.1873 3.1943
H -0.2594 -0.1782 -5.3124
N -0.3058 1.4595 -2.5593
H -1.2812 0.9658 -0.8815
H 3.9120 0.5581 -0.9644
C 1.8229 -0.2151 1.3885
H 0.2520 2.2615 -2.7918
C -0.5423 -0.8613 2.7052
C -1.9576 -0.3823 0.7723

Harmonic vibrations (cm^-1): 37, 42, 69, 79, 98, 134, 179, 210, 225, 230, 303, 312, 322, 346, 383, 415, 434, 465, 483, 492, 498, 517, 536, 562, 601, 606, 628, 650, 664, 669, 695, 743, 783, 799, 826, 853, 862, 885, 938, 986, 998, 1005, 1022, 1051, 1092, 1100, 1115, 1162, 1216, 1230, 1254, 1295, 1342, 1355, 1373, 1394, 1422, 1440, 1454, 1486, 1508, 1527, 1581, 1614, 1621, 1625, 1649, 1722, 3184, 3189, 3202, 3217, 3603, 3642, 3667, 3745, 3761, 3890
Zero-point energy: 552 kJ/mol
Entropy at 298.15 K (vibrations below 60 cm^-1 counted as 60): 521.7 J/(mol K)
Rotational constants (GHz): 0.642, 0.356, 0.249